Heats of reaction, calculated (gas phase, 298.15 K, ±0.03 eV):

reaction: ΔH (eV), ΔG (eV)
Nc1cccc2cc(C(=O)O)[nH]c12 + 2 water (O) -> O=C(O)c1cc2cccc([N+](=O)[O-])c2[nH]1 + 3 hydrogen ([H][H]): 4.627, 4.503
O=C(O)c1cc2c([N+](=O)[O-])ccc([N+](=O)[O-])c2[nH]1 + water (O) -> O=C(O)c1cc2cccc([N+](=O)[O-])c2[nH]1 + nitric acid (O[N+](=O)[O-]): 1.177, 1.115
COC(=O)c1cc2cccc([N+](=O)[O-])c2[nH]1 + water (O) -> O=C(O)c1cc2cccc([N+](=O)[O-])c2[nH]1 + methanol (CO): 0.227, 0.177
O=[N+]([O-])c1cccc2cc[nH]c12 + carbon dioxide (O=C=O) -> O=C(O)c1cc2cccc([N+](=O)[O-])c2[nH]1: 0.158, 0.619
COC(=O)c1cc2ccccc2[nH]1 + water (O) -> O=C(O)c1cc2ccccc2[nH]1 + methanol (CO): 0.270, 0.219
O=C(O)c1cc2cccc(Cl)c2[nH]1 + hydrogen chloride (Cl) -> O=C(O)c1cc2ccccc2[nH]1 + chlorine (ClCl): 1.342, 1.320
O=C(O)c1cc2cc([N+](=O)[O-])ccc2[nH]1 + water (O) -> O=C(O)c1cc2ccccc2[nH]1 + nitric acid (O[N+](=O)[O-]): 1.412, 1.349
Cc1cc2ccccc2[nH]1 + formic acid (O=CO) -> O=C(O)c1cc2ccccc2[nH]1 + methane (C): -0.412, -0.308
CNC(=O)c1cccc2cc(-c3ccccc3)[nH]c12 + water (O) -> O=C(O)c1cccc2cc(-c3ccccc3)[nH]c12 + methylamine (CN): 0.274, 0.251
O=C(O)c1c([N+](=O)[O-])ccc2cc(-c3ccccc3)[nH]c12 + water (O) -> O=C(O)c1cccc2cc(-c3ccccc3)[nH]c12 + nitric acid (O[N+](=O)[O-]): 0.985, 0.914
O=C(O)c1cc(Cl)cc2cc(-c3ccccc3)[nH]c12 + hydrogen chloride (Cl) -> O=C(O)c1cccc2cc(-c3ccccc3)[nH]c12 + chlorine (ClCl): 1.243, 1.219
Cc1cccc2cc(-c3ccccc3)[nH]c12 + formic acid (O=CO) -> O=C(O)c1cccc2cc(-c3ccccc3)[nH]c12 + methane (C): -0.616, -0.494
methanol (CO) + Cc1cc2cccc(C(=O)O)c2[nH]1 -> O=C(O)c1cccc2cc(CO)[nH]c12 + methane (C): -0.188, -0.099
CNC(=O)c1cccc2cc(CO)[nH]c12 + water (O) -> O=C(O)c1cccc2cc(CO)[nH]c12 + methylamine (CN): 0.264, 0.243
O=C(O)c1cccc2cc(C(O)Cl)[nH]c12 + hydrogen chloride (Cl) -> O=C(O)c1cccc2cc(CO)[nH]c12 + chlorine (ClCl): 1.387, 1.342
O=Cc1cc2cccc(C(=O)O)c2[nH]1 + hydrogen ([H][H]) -> O=C(O)c1cccc2cc(CO)[nH]c12: -0.594, -0.234
O=C(O)c1cc(Cl)cc2cc(F)[nH]c12 + hydrogen chloride (Cl) -> O=C(O)c1cccc2cc(F)[nH]c12 + chlorine (ClCl): 1.234, 1.215
O=C(O)c1c([N+](=O)[O-])ccc2cc(F)[nH]c12 + water (O) -> O=C(O)c1cccc2cc(F)[nH]c12 + nitric acid (O[N+](=O)[O-]): 0.963, 0.900
COC(=O)c1cccc2cc(F)[nH]c12 + water (O) -> O=C(O)c1cccc2cc(F)[nH]c12 + methanol (CO): 0.215, 0.166
O=C(O)c1cccc2c(Cl)c(F)[nH]c12 + hydrogen chloride (Cl) -> O=C(O)c1cccc2cc(F)[nH]c12 + chlorine (ClCl): 1.088, 1.075
CNC(=O)c1cccc2cc([N+](=O)[O-])[nH]c12 + water (O) -> O=C(O)c1cccc2cc([N+](=O)[O-])[nH]c12 + methylamine (CN): 0.285, 0.263
O=[N+]([O-])c1cc2ccccc2[nH]1 + carbon dioxide (O=C=O) -> O=C(O)c1cccc2cc([N+](=O)[O-])[nH]c12: 0.034, 0.512
O=C(O)c1cccc2c(Cl)c([N+](=O)[O-])[nH]c12 + hydrogen chloride (Cl) -> O=C(O)c1cccc2cc([N+](=O)[O-])[nH]c12 + chlorine (ClCl): 1.038, 1.021
O=C(O)c1cc([N+](=O)[O-])cc2cc([N+](=O)[O-])[nH]c12 + water (O) -> O=C(O)c1cccc2cc([N+](=O)[O-])[nH]c12 + nitric acid (O[N+](=O)[O-]): 1.260, 1.201
N#CC(O)c1cc2cccc(Br)c2[nH]1 -> O=Cc1cc2cccc(Br)c2[nH]1 + hydrogen cyanide (C#N): 0.305, -0.165
O=Cc1cc2c(Cl)ccc(Br)c2[nH]1 + hydrogen chloride (Cl) -> O=Cc1cc2cccc(Br)c2[nH]1 + chlorine (ClCl): 1.269, 1.250
ON=Cc1cc2cccc(Br)c2[nH]1 + water (O) -> O=Cc1cc2cccc(Br)c2[nH]1 + hydroxylamine (NO): 0.560, 0.489
O=Cc1[nH]c2c(Br)cccc2c1[N+](=O)[O-] + water (O) -> O=Cc1cc2cccc(Br)c2[nH]1 + nitric acid (O[N+](=O)[O-]): 1.168, 1.104
O=C(O)c1cccc2cc(C(O)O)[nH]c12 -> O=Cc1cc2cccc(C(=O)O)c2[nH]1 + water (O): 0.115, -0.373
formaldehyde (C=O) + Cc1cc2cccc(C(=O)O)c2[nH]1 -> O=Cc1cc2cccc(C(=O)O)c2[nH]1 + methane (C): -0.532, -0.461
O=C(O)c1cccc2cc(CO)[nH]c12 -> O=Cc1cc2cccc(C(=O)O)c2[nH]1 + hydrogen ([H][H]): 0.594, 0.234
CNC(=O)c1cccc2cc(C=O)[nH]c12 + water (O) -> O=Cc1cc2cccc(C(=O)O)c2[nH]1 + methylamine (CN): 0.267, 0.244